Computed acidities (isolated molecules, 298.15 K, ±0.5 kcal/mol):

**NCC1CCCC(N)N1**

ion formed,atom,deprotonation enthalpy (kcal/mol)
NCC1CCCC(N)[N-]1,N,381.5
[NH-]C1CCCC(CN)N1,N,388.8
[NH-]CC1CCCC(N)N1,N,389.1

**NCC1CCCC([N+](=O)[O-])N1**

ion formed,atom,deprotonation enthalpy (kcal/mol)
NCC1CCC[C-]([N+](=O)[O-])N1,C,355.2
[NH-]CC1CCCC([N+](=O)[O-])N1,N,384.5

**NCC1CCCC(c2ccccc2)N1**

ion formed,atom,deprotonation enthalpy (kcal/mol)
NCC1CCCC(c2ccccc2)[N-]1,N,377.9
[NH-]CC1CCCC(c2ccccc2)N1,N,388.9

**NCC1CCCCN1**

ion formed,atom,deprotonation enthalpy (kcal/mol)
NCC1CCCC[N-]1,N,383.0
[NH-]CC1CCCCN1,N,390.7

**O=C(O)C1CCCC(C2CC2)N1**

ion formed,atom,deprotonation enthalpy (kcal/mol)
O=C([O-])C1CCCC(C2CC2)N1,O,339.2
O=C(O)C1CCCC(C2CC2)[N-]1,N,360.8
O=C(O)[C-]1CCCC(C2CC2)N1,C,366.8

**O=C(O)C1CCCC(CO)N1**

ion formed,atom,deprotonation enthalpy (kcal/mol)
O=C([O-])C1CCCC(CO)N1,O,336.8
O=C(O)C1CCCC(CO)[N-]1,N,354.3
O=C(O)C1CCCC(C[O-])N1,O,357.8
O=C(O)[C-]1CCCC(CO)N1,C,362.0